**Calculated isomers (isolated molecules, 298.15 K, from a machine-learned potential, ±0.3 kcal/mol)**

**C6H14O2S2Si**

isomer: enthalpy above the lowest of these (kcal/mol)
- C[Si](C)(C)CSSCC(=O)O: 0.0
- C[Si](C)(C)C(=S)CS(C)(=O)=O: 34.5

**C15H15F3N2O**

- N#Cc1cccc(/N=C\C2CCCCC2)c1OC(F)(F)F: 1.1
- N#Cc1cccc(/N=C/C2CCCCC2)c1OC(F)(F)F: 0.0

**C19H26N4S**

- C[C@@H](CCc1cccc(/N=C/[C@@H]2CCCCNC2)c1)c1cnns1: 0.0
- C[C@@H](CCc1cccc(/N=C/[C@H]2CCCCNC2)c1)c1cnns1: 0.2
- C[C@@H](CCc1cccc(/N=C\[C@H]2CCCCNC2)c1)c1cnns1: 2.3
- C[C@@H](CCc1cccc(/N=C\[C@@H]2CCCCNC2)c1)c1cnns1: 0.7

**C10H10N4O**

- COc1cnccc1/C=C\n1ccnn1: 2.3
- COc1cnccc1/C=C/n1ccnn1: 0.0

**C14H21BrClFN4O**

- NN[C@@]12CC[C@H](Cl)[C@@H](OCc3nc(F)c[nH]3)[C@@H]1CC[C@@H](Br)C2: 3.6
- NN[C@@]12CC[C@@H](Cl)[C@@H](OCc3nc(F)c[nH]3)[C@H]1CC[C@H](Br)C2: 1.4
- NN[C@@]12CC[C@@H](Cl)[C@@H](OCc3nc(F)c[nH]3)[C@@H]1CC[C@H](Br)C2: 0.0
- NN[C@@]12CC[C@@H](Cl)[C@@H](OCc3nc(F)c[nH]3)[C@H]1CC[C@@H](Br)C2: 4.2

**C5H10Si**

- C#CCC[SiH2]C: 0.0
- [SiH3]/C=C\C1CC1: 3.2